# Enthalpies of homolysis of CCc1ncccc1C(=O)O (computed, gas phase, 298.15 K, machine-learned potential, ±2 kJ/mol)

bond	radicals formed	enthalpy of homolysis (kJ/mol)
C-H	CCc1nc[c]cc1C(=O)O + [H]	476
C-H	CCc1ncc[c]c1C(=O)O + [H]	472
O-H	CCc1ncccc1C([O])=O + [H]	455
C-O	CCc1ncccc1[C]=O + [OH]	451
C-H	CCc1n[c]ccc1C(=O)O + [H]	447
C-C	CCc1[c]cccn1 + O=[C]O	436
C-H	[CH2]Cc1ncccc1C(=O)O + [H]	426
C-C	[CH2]C + O=C(O)c1[c]nccc1	410
C-H	C[CH]c1ncccc1C(=O)O + [H]	367
C-C	[CH3] + [CH2]c1ncccc1C(=O)O	329